**Computed enthalpies of isomers of C6H17OPSi (gas phase, 298.15 K, ±1.7 kJ/mol)**

{"isomer": "C[Si](C)(C)CP(C)(C)=O", "delta_h_relative_to_the_lowest_isomer_listed_kj_per_mol": 0.0}
{"isomer": "CC(C)CO[SiH2]P(C)C", "delta_h_relative_to_the_lowest_isomer_listed_kj_per_mol": 180.0}
{"isomer": "C[Si](C)(C)[P@@H]CCCO", "delta_h_relative_to_the_lowest_isomer_listed_kj_per_mol": 206.9}
{"isomer": "COC[P@@H]C[Si](C)(C)C", "delta_h_relative_to_the_lowest_isomer_listed_kj_per_mol": 248.6}